**Calculated proton affinities (isolated molecules, 298.15 K, from a machine-learned potential, ±0.5 kcal/mol)**

Nc1ccccc1Br

ion formed	atom	proton affinity (kcal/mol)
[NH3+]c1ccccc1Br	N	208.2

N#CCSCC1CC1

ion formed	atom	proton affinity (kcal/mol)
[NH+]#CCSCC1CC1	N	190.8
N#CC[SH+]CC1CC1	S	190.2

c1cc(C2CO2)n[nH]1

ion formed	atom	proton affinity (kcal/mol)
c1cc(C2CO2)[nH+][nH]1	N	216.7
c1cc(C2C[OH+]2)n[nH]1	O	201.2

O=C(O)CC(=O)CCl

ion formed	atom	proton affinity (kcal/mol)
O=C(CCl)CC(O)=[OH+]	O	197.7
O=C(O)CC(=[OH+])CCl	O	196.8

CCc1ccc(F)cn1

ion formed	atom	proton affinity (kcal/mol)
CCc1ccc(F)c[nH+]1	N	221.7

CC(C)CC(N)C#N

ion formed	atom	proton affinity (kcal/mol)
CC(C)CC([NH3+])C#N	N	205.1
CC(C)CC(N)C#[NH+]	N	192.4

CCCCCOC(C)=O

ion formed	atom	proton affinity (kcal/mol)
CCCCCOC(C)=[OH+]	O	200.8
CCCCC[OH+]C(C)=O	O	182.5

C=CCc1ccno1

ion formed	atom	proton affinity (kcal/mol)
C=CCc1cc[nH+]o1	N	208.9

CC#CCC(=O)C(C)=O

ion formed	atom	proton affinity (kcal/mol)
CC#CCC(=[OH+])C(C)=O	O	192.8
CC#CCC(=O)C(C)=[OH+]	O	192.0